Calculated forces (±0.009 eV/Å), one bond to hydrogen stretched or pressed. Atoms in the order of the SMILES, hydrogens last

| molecule | bond | relaxed length (Å) | length (Å) | force on H, away from its neighbour (eV/Å) | energy above the relaxed shape (eV) |
| --- | --- | --- | --- | --- | --- |
| C=CCCC(=O)C(=O)C[Si](C)(C)C | C3–H18 | 1.090 | 0.959 | 6.336 | 0.362 |